Conformers (calculated, gas phase, atoms numbered as in the SMILES, hydrogens last, ±0.1 kcal/mol)

**C#C[C@@]1(NO)CN(C(C)=O)c2c1ccnc2B(O)OC(C)=O**

conformer	shape	ΔE (kcal/mol)
1	C2-C3-N4-O5 72°; C3-N4-O5-H25 -114°; C6-N7-C8-C9 -10°; N15-C16-B17-O18 78°; C16-B17-O18-H33 -170°; hydrogen bond O18-H···O22 1.96 Å	0.00
2	C2-C3-N4-O5 51°; C3-N4-O5-H25 132°; C6-N7-C8-C9 1°; N15-C16-B17-O18 -95°; C16-B17-O18-H33 174°; hydrogen bond O18-H···O22 1.89 Å	0.55
3	C2-C3-N4-O5 51°; C3-N4-O5-H25 134°; C6-N7-C8-C9 -9°; N15-C16-B17-O18 71°; C16-B17-O18-H33 -169°; hydrogen bond O18-H···O22 1.96 Å	0.76
4	C2-C3-N4-O5 -64°; C3-N4-O5-H25 113°; C6-N7-C8-C9 -3°; N15-C16-B17-O18 97°; C16-B17-O18-H33 -174°; hydrogen bond O18-H···O22 1.89 Å	1.83
5	C2-C3-N4-O5 -165°; C3-N4-O5-H25 -126°; C6-N7-C8-C9 159°; N15-C16-B17-O18 141°; C16-B17-O18-H33 -177°; hydrogen bond O18-H···O22 1.86 Å	6.68

**COC(=O)c1cccc(NC(=O)c2cccnn2)c1**

conformer	shape	ΔE (kcal/mol)
1	C1-O2-C3-O4 0°; O2-C3-C5-C6 0°; C8-C9-N10-C11 0°; C9-N10-C11-O12 0°; N10-C11-C13-C14 -180°; hydrogen bond N10-H···N18 2.12 Å	0.00
2	C1-O2-C3-O4 0°; O2-C3-C5-C6 -180°; C8-C9-N10-C11 180°; C9-N10-C11-O12 0°; N10-C11-C13-C14 -180°; hydrogen bond N10-H···N18 2.10 Å	0.38
3	C1-O2-C3-O4 0°; O2-C3-C5-C6 0°; C8-C9-N10-C11 180°; C9-N10-C11-O12 0°; N10-C11-C13-C14 180°; hydrogen bond N10-H···N18 2.10 Å	0.88

**CC(=O)O[C@@H](N)C(=O)NCC1CC1**

conformer	shape	ΔE (kcal/mol)
1	C1-C2-O4-C5 -170°; C2-O4-C5-N6 -68°; O4-C5-N6-H18 -66°; O4-C5-C7-O8 27°; C5-C7-N9-C10 -179°; hydrogen bond N6-H···O3 2.24 Å	0.00
2	C1-C2-O4-C5 179°; C2-O4-C5-N6 76°; O4-C5-N6-H18 49°; O4-C5-C7-O8 38°; C5-C7-N9-C10 -172°	0.71
3	C1-C2-O4-C5 169°; C2-O4-C5-N6 152°; O4-C5-N6-H18 -69°; O4-C5-C7-O8 24°; C5-C7-N9-C10 -177°	1.58
4	C1-C2-O4-C5 178°; C2-O4-C5-N6 73°; O4-C5-N6-H18 169°; O4-C5-C7-O8 98°; C5-C7-N9-C10 -179°	3.67
5	C1-C2-O4-C5 -179°; C2-O4-C5-N6 167°; O4-C5-N6-H18 -63°; O4-C5-C7-O8 149°; C5-C7-N9-C10 170°	4.01

**CC(C)(C)c1ccc(Cl)cc1C#N**

conformer	shape	ΔE (kcal/mol)
1	C1-C2-C5-C6 0°	0.00
2	C1-C2-C5-C6 180°	2.80

**O=C(Nc1cncnn1)[C@@]12CNCCC[C@@H]1N[C@H]1CCO[C@@H]12**

conformer	shape	ΔE (kcal/mol)
1	O1-C2-N3-C4 1°; C2-N3-C4-C5 -8°; O1-C2-C10-C11 157°; hydrogen bond N3-H···N12 1.83 Å	0.00
2	O1-C2-N3-C4 1°; C2-N3-C4-C5 -5°; O1-C2-C10-C11 151°; hydrogen bond N3-H···N12 1.82 Å	1.63
3	O1-C2-N3-C4 5°; C2-N3-C4-C5 2°; O1-C2-C10-C11 -111°	1.72
4	O1-C2-N3-C4 1°; C2-N3-C4-C5 1°; O1-C2-C10-C11 136°; hydrogen bond N3-H···N12 1.91 Å	2.48
5	O1-C2-N3-C4 2°; C2-N3-C4-C5 -2°; O1-C2-C10-C11 -99°; hydrogen bond N3-H···O21 2.26 Å	2.49

**O=C(Nc1cncnn1)[C@@]12CNCCC[C@H]1N[C@@H]1CCO[C@@H]12**

conformer	shape	ΔE (kcal/mol)
1	O1-C2-N3-C4 -1°; C2-N3-C4-C5 1°; O1-C2-C10-C11 18°; hydrogen bond N3-H···N17 1.92 Å	0.00
2	O1-C2-N3-C4 -1°; C2-N3-C4-C5 -9°; O1-C2-C10-C11 26°; hydrogen bond N3-H···N17 1.91 Å	1.43
3	O1-C2-N3-C4 -1°; C2-N3-C4-C5 -10°; O1-C2-C10-C11 38°; hydrogen bond N3-H···N17 1.95 Å	3.02
4	O1-C2-N3-C4 4°; C2-N3-C4-C5 -6°; O1-C2-C10-C11 154°	4.41
5	O1-C2-N3-C4 3°; C2-N3-C4-C5 -6°; O1-C2-C10-C11 159°	4.71